Calculated enthalpies of isomers of C18H35N3SSi (gas phase, 298.15 K, ±0.014 eV):

| isomer | enthalpy above the lowest of these (eV) |
| --- | --- |
| CC(C)(C)C[Si](C)(C)N(c1cnsc1)[C@H]([C@@H]1CCN1)C(C)(C)C | 0.000 |
| CC(C)(C)C[Si](C)(C)N(c1cnsc1)[C@H]([C@H]1CCN1)C(C)(C)C | 0.074 |